# Conformers of CCOc1nncnc1O (calculated, gas phase, atoms numbered as in the SMILES, hydrogens last, from a machine-learned potential, ±0.1 kcal/mol)

| conformer | shape | relative energy (kcal/mol) |
| --- | --- | --- |
| 1 | C1-C2-O3-C4 -179°; C2-O3-C4-N5 0°; N8-C9-O10-H17 0° | 0.00 |
| 2 | C1-C2-O3-C4 -180°; C2-O3-C4-N5 0°; N8-C9-O10-H17 180° | 0.19 |
| 3 | C1-C2-O3-C4 80°; C2-O3-C4-N5 1°; N8-C9-O10-H17 0° | 0.45 |
| 4 | C1-C2-O3-C4 80°; C2-O3-C4-N5 1°; N8-C9-O10-H17 180° | 0.51 |

17
CCOc1nncnc1O conformer 1, 0.00 kcal/mol
C 2.98 -0.31 0.43
C 1.66 0.40 0.58
O 0.68 -0.41 -0.09
C -0.57 0.06 -0.08
N -0.87 1.19 0.51
N -2.16 1.62 0.49
C -3.04 0.87 -0.13
N -2.80 -0.31 -0.76
C -1.57 -0.71 -0.74
O -1.21 -1.85 -1.32
H 2.94 -1.30 0.89
H 3.76 0.27 0.92
H 3.24 -0.42 -0.62
H 1.37 0.51 1.63
H 1.67 1.39 0.13
H -4.06 1.23 -0.14
H -2.01 -2.23 -1.70

17
CCOc1nncnc1O conformer 2, 0.19 kcal/mol
C -1.79 -1.92 -1.28
C -0.98 -0.65 -1.23
O -0.34 -0.61 0.06
C 0.43 0.46 0.31
N 0.60 1.40 -0.56
N 1.40 2.45 -0.22
C 1.94 2.43 0.97
N 1.81 1.48 1.92
C 1.05 0.48 1.59
O 0.85 -0.52 2.45
H -1.15 -2.79 -1.17
H -2.30 -1.99 -2.24
H -2.54 -1.94 -0.50
H -0.21 -0.62 -2.00
H -1.60 0.24 -1.34
H 2.57 3.27 1.21
H 0.26 -1.15 2.03

17
CCOc1nncnc1O conformer 3, 0.45 kcal/mol
C 0.63 2.50 -0.17
C -0.05 1.77 0.96
O -0.87 0.69 0.47
C -0.24 -0.45 0.16
N 1.05 -0.59 0.29
N 1.62 -1.77 -0.03
C 0.84 -2.72 -0.48
N -0.50 -2.65 -0.66
C -1.04 -1.51 -0.34
O -2.36 -1.32 -0.47
H 1.34 1.86 -0.68
H 1.17 3.36 0.23
H -0.11 2.86 -0.88
H 0.68 1.37 1.67
H -0.75 2.41 1.48
H 1.31 -3.66 -0.74
H -2.72 -2.15 -0.81

17
CCOc1nncnc1O conformer 4, 0.51 kcal/mol
C -0.90 -0.56 -2.26
C -1.07 0.69 -1.43
O -1.06 0.39 -0.02
C 0.14 0.21 0.56
N 1.26 0.31 -0.10
N 2.42 0.11 0.58
C 2.33 -0.17 1.85
N 1.21 -0.29 2.60
C 0.11 -0.10 1.95
O -1.06 -0.20 2.59
H 0.08 -1.00 -2.09
H -1.67 -1.29 -2.01
H -0.98 -0.31 -3.31
H -2.04 1.15 -1.59
H -0.28 1.42 -1.64
H 3.27 -0.32 2.37
H -1.76 -0.03 1.94